## Proton affinities of O=[N+]([O-])c1coc(O)n1, calculated (gas phase, 298.15 K, ±0.5 kcal/mol)

ion formed: atom; proton affinity (kcal/mol)
O=[N+]([O-])c1coc(O)[nH+]1: N; 196.6
O=[N+]([O-])c1coc([OH2+])n1: O; 142.7